A distorted molecule, computed positions (Å) and forces (meV/Å, ±9). Atoms in the order of the SMILES, hydrogens last

# Cc1ccc(-c2cncs2)cc1

Energy above the relaxed shape: 1104 meV

atom x y z Fx Fy Fz
C1 -3.219 0.748 1.741 -2710 -985 1519
C2 -1.992 0.431 1.051 3885 -870 1301
C3 -0.708 0.422 1.789 -1167 813 88
C4 0.528 0.196 1.150 -3347 -417 -1219
C5 0.528 -0.154 -0.218 -262 -335 693
C6 1.850 -0.361 -0.895 -2961 2 517
C7 2.075 -0.158 -2.203 1352 29 -927
N8 3.363 -0.442 -2.622 -1069 656 -1818
C9 4.031 -0.923 -1.680 3113 -1249 2934
S10 3.187 -1.055 -0.140 832 -68 -34
C11 -0.747 -0.350 -0.832 2947 799 -2834
C12 -1.931 -0.007 -0.252 -694 -138 41
H13 -3.549 1.795 1.528 171 -781 599
H14 -3.086 0.498 2.858 -383 970 -1584
H15 -4.075 0.037 1.403 1320 1291 394
H16 -0.705 0.691 2.902 -128 -421 -1766
H17 1.395 0.215 1.701 1912 218 1109
H18 1.428 0.212 -2.955 -744 358 -179
H19 5.140 -1.170 -1.614 -1674 297 -652
H20 -0.718 -0.489 -1.965 -192 -359 1723
H21 -2.823 -0.147 -0.845 -202 188 96